**Computed enthalpies of homolysis (isolated molecules, 298.15 K, ±2 kJ/mol)**

OB(O)OCC(F)F

{"bond": "C-C", "radicals_formed": "[CH2]OB(O)O + F[CH]F", "enthalpy_of_homolysis_kj_per_mol": 385.6}
{"bond": "C-O", "radicals_formed": "[O]B(O)O + [CH2]C(F)F", "enthalpy_of_homolysis_kj_per_mol": 406.1}
{"bond": "C-H", "radicals_formed": "OB(O)O[CH]C(F)F + [H]", "enthalpy_of_homolysis_kj_per_mol": 408.3}
{"bond": "C-H", "radicals_formed": "OB(O)OC[C](F)F + [H]", "enthalpy_of_homolysis_kj_per_mol": 426.9}
{"bond": "O-H", "radicals_formed": "[O]B(O)OCC(F)F + [H]", "enthalpy_of_homolysis_kj_per_mol": 502.8}
{"bond": "C-F", "radicals_formed": "OB(O)OC[CH]F + [F]", "enthalpy_of_homolysis_kj_per_mol": 506.0}
{"bond": "B-O", "radicals_formed": "O[B]O + [O]CC(F)F", "enthalpy_of_homolysis_kj_per_mol": 572.8}
{"bond": "B-O", "radicals_formed": "[OH] + O[B]OCC(F)F", "enthalpy_of_homolysis_kj_per_mol": 622.9}

CNC(=O)CCC#N

{"bond": "C-C", "radicals_formed": "[CH2]C(=O)NC + [CH2]C#N", "enthalpy_of_homolysis_kj_per_mol": 334.8}
{"bond": "C-C", "radicals_formed": "CN[C]=O + [CH2]CC#N", "enthalpy_of_homolysis_kj_per_mol": 372.0}
{"bond": "C-H", "radicals_formed": "CNC(=O)C[CH]C#N + [H]", "enthalpy_of_homolysis_kj_per_mol": 390.8}
{"bond": "C-H", "radicals_formed": "[CH2]NC(=O)CCC#N + [H]", "enthalpy_of_homolysis_kj_per_mol": 393.9}
{"bond": "C-H", "radicals_formed": "CNC(=O)[CH]CC#N + [H]", "enthalpy_of_homolysis_kj_per_mol": 400.7}
{"bond": "C-N", "radicals_formed": "[CH3] + N#CCCC([NH])=O", "enthalpy_of_homolysis_kj_per_mol": 401.3}
{"bond": "C-N", "radicals_formed": "C[NH] + N#CCC[C]=O", "enthalpy_of_homolysis_kj_per_mol": 409.5}
{"bond": "N-H", "radicals_formed": "C[N]C(=O)CCC#N + [H]", "enthalpy_of_homolysis_kj_per_mol": 450.6}
{"bond": "C-C", "radicals_formed": "[CH2]CC(=O)NC + [C]#N", "enthalpy_of_homolysis_kj_per_mol": 506.2}

C=Cc1ccc2c(CN)c[nH]c2c1

{"bond": "C-N", "radicals_formed": "[CH2]c1c[nH]c2cc(C=C)ccc12 + [NH2]", "enthalpy_of_homolysis_kj_per_mol": 305.4}
{"bond": "C-H", "radicals_formed": "C=Cc1ccc2c([CH]N)c[nH]c2c1 + [H]", "enthalpy_of_homolysis_kj_per_mol": 343.2}
{"bond": "N-H", "radicals_formed": "C=Cc1ccc2c(c1)[N]C=C2CN + [H]", "enthalpy_of_homolysis_kj_per_mol": 374.9}
{"bond": "N-H", "radicals_formed": "C=Cc1ccc2c(C[NH])c[nH]c2c1 + [H]", "enthalpy_of_homolysis_kj_per_mol": 419.5}
{"bond": "C-C", "radicals_formed": "C=Cc1ccc2[c]c[nH]c2c1 + [CH2]N", "enthalpy_of_homolysis_kj_per_mol": 429.2}
{"bond": "C-H", "radicals_formed": "C=[C]c1ccc2c(CN)c[nH]c2c1 + [H]", "enthalpy_of_homolysis_kj_per_mol": 430.9}
{"bond": "C-H", "radicals_formed": "[CH]=Cc1ccc2c(CN)c[nH]c2c1 + [H]", "enthalpy_of_homolysis_kj_per_mol": 464.1}
{"bond": "C-H", "radicals_formed": "C=Cc1c[c]c2c(CN)c[nH]c2c1 + [H]", "enthalpy_of_homolysis_kj_per_mol": 470.6}
{"bond": "C-H", "radicals_formed": "C=Cc1[c]cc2c(CN)c[nH]c2c1 + [H]", "enthalpy_of_homolysis_kj_per_mol": 470.7}
{"bond": "C-H", "radicals_formed": "C=Cc1[c]c2[nH]cc(CN)c2cc1 + [H]", "enthalpy_of_homolysis_kj_per_mol": 474.3}
{"bond": "C-C", "radicals_formed": "[CH]=C + NCc1c[nH]c2c[c]ccc12", "enthalpy_of_homolysis_kj_per_mol": 486.5}
{"bond": "C-H", "radicals_formed": "C=Cc1ccc2c(CN)[c][nH]c2c1 + [H]", "enthalpy_of_homolysis_kj_per_mol": 498.6}

N#CCNC(=O)NCO

{"bond": "C-N", "radicals_formed": "[CH2]C#N + [NH]C(=O)NCO", "enthalpy_of_homolysis_kj_per_mol": 340.6}
{"bond": "C-H", "radicals_formed": "N#C[CH]NC(=O)NCO + [H]", "enthalpy_of_homolysis_kj_per_mol": 355.5}
{"bond": "C-O", "radicals_formed": "[CH2]NC(=O)NCC#N + [OH]", "enthalpy_of_homolysis_kj_per_mol": 394.4}
{"bond": "C-N", "radicals_formed": "N#CCNC([NH])=O + [CH2]O", "enthalpy_of_homolysis_kj_per_mol": 398.1}
{"bond": "C-H", "radicals_formed": "N#CCNC(=O)N[CH]O + [H]", "enthalpy_of_homolysis_kj_per_mol": 400.4}
{"bond": "C-N", "radicals_formed": "N#CC[NH] + O=[C]NCO", "enthalpy_of_homolysis_kj_per_mol": 403.5}
{"bond": "C-N", "radicals_formed": "N#CCN[C]=O + [NH]CO", "enthalpy_of_homolysis_kj_per_mol": 409.3}
{"bond": "N-H", "radicals_formed": "N#CC[N]C(=O)NCO + [H]", "enthalpy_of_homolysis_kj_per_mol": 441.6}
{"bond": "N-H", "radicals_formed": "N#CCNC(=O)[N]CO + [H]", "enthalpy_of_homolysis_kj_per_mol": 442.1}
{"bond": "O-H", "radicals_formed": "N#CCNC(=O)NC[O] + [H]", "enthalpy_of_homolysis_kj_per_mol": 452.1}
{"bond": "C-C", "radicals_formed": "[C]#N + [CH2]NC(=O)NCO", "enthalpy_of_homolysis_kj_per_mol": 462.3}

O=C(O)c1nc2ccccc2[nH]1

{"bond": "N-H", "radicals_formed": "O=C(O)C1=Nc2ccccc2[N]1 + [H]", "enthalpy_of_homolysis_kj_per_mol": 442.8}
{"bond": "C-C", "radicals_formed": "O=[C]O + [c]1nc2ccccc2[nH]1", "enthalpy_of_homolysis_kj_per_mol": 465.9}
{"bond": "C-O", "radicals_formed": "O=[C]c1nc2ccccc2[nH]1 + [OH]", "enthalpy_of_homolysis_kj_per_mol": 472.8}
{"bond": "C-H", "radicals_formed": "O=C(O)c1nc2cc[c]cc2[nH]1 + [H]", "enthalpy_of_homolysis_kj_per_mol": 474.1}
{"bond": "C-H", "radicals_formed": "O=C(O)c1nc2c[c]ccc2[nH]1 + [H]", "enthalpy_of_homolysis_kj_per_mol": 474.3}
{"bond": "C-H", "radicals_formed": "O=C(O)c1nc2ccc[c]c2[nH]1 + [H]", "enthalpy_of_homolysis_kj_per_mol": 477.6}
{"bond": "O-H", "radicals_formed": "[O]C(=O)c1nc2ccccc2[nH]1 + [H]", "enthalpy_of_homolysis_kj_per_mol": 478.2}
{"bond": "C-H", "radicals_formed": "O=C(O)c1nc2[c]cccc2[nH]1 + [H]", "enthalpy_of_homolysis_kj_per_mol": 480.7}

BrCOCOCc1ccncc1

{"bond": "C-Br", "radicals_formed": "[Br] + [CH2]OCOCc1ccncc1", "enthalpy_of_homolysis_kj_per_mol": 290.0}
{"bond": "C-O", "radicals_formed": "[O]COCBr + [CH2]c1ccncc1", "enthalpy_of_homolysis_kj_per_mol": 303.4}
{"bond": "C-O", "radicals_formed": "[CH2]Br + [O]COCc1ccncc1", "enthalpy_of_homolysis_kj_per_mol": 358.9}
{"bond": "C-H", "radicals_formed": "BrCOCO[CH]c1ccncc1 + [H]", "enthalpy_of_homolysis_kj_per_mol": 363.0}
{"bond": "C-O", "radicals_formed": "[O]CBr + [CH2]OCc1ccncc1", "enthalpy_of_homolysis_kj_per_mol": 372.3}
{"bond": "C-O", "radicals_formed": "[CH2]OCBr + [O]Cc1ccncc1", "enthalpy_of_homolysis_kj_per_mol": 376.8}
{"bond": "C-H", "radicals_formed": "Br[CH]OCOCc1ccncc1 + [H]", "enthalpy_of_homolysis_kj_per_mol": 410.7}
{"bond": "C-H", "radicals_formed": "BrCO[CH]OCc1ccncc1 + [H]", "enthalpy_of_homolysis_kj_per_mol": 412.2}
{"bond": "C-C", "radicals_formed": "[CH2]OCOCBr + [c]1ccncc1", "enthalpy_of_homolysis_kj_per_mol": 416.4}
{"bond": "C-H", "radicals_formed": "BrCOCOCc1c[c]ncc1 + [H]", "enthalpy_of_homolysis_kj_per_mol": 449.1}
{"bond": "C-H", "radicals_formed": "BrCOCOCc1[c]cncc1 + [H]", "enthalpy_of_homolysis_kj_per_mol": 473.7}